## Reaction thermochemistry (computed, isolated molecules, 298.15 K, machine-learned potential, ±3 kJ/mol)

reaction	reaction enthalpy (kJ/mol)	ΔG (kJ/mol)
CC(N=O)[Si](C)(C)C + chlorine, ClCl ⇌ CC(N=O)[Si](C)(C)CCl + hydrogen chloride, Cl	-106	-104
CC(N=O)[Si](C)(C)C + methane, C ⇌ ethane, CC + C[Si](C)(C)CN=O	17	12
CC(N=O)c1ccc(F)cc1 + chlorine, ClCl ⇌ O=NC(CCl)c1ccc(F)cc1 + hydrogen chloride, Cl	-111	-109
CC(N=O)c1ccc(F)cc1 + chlorine, ClCl ⇌ CC(Cl)(N=O)c1ccc(F)cc1 + hydrogen chloride, Cl	-120	-114
CC(N=O)c1ccc([N+](=O)[O-])cc1 + methane, C ⇌ CCN=O + Cc1ccc([N+](=O)[O-])cc1	11	0
CC(N=O)c1ccc([N+](=O)[O-])cc1 + 3 hydrogen, [H][H] ⇌ CC(N=O)c1ccc(N)cc1 + 2 water, O	-461	-447